## Calculated bond dissociation enthalpy by substituent (isolated molecules, 298.15 K, machine-learned potential, ±0.02 eV)

substituent,molecule,product,bond dissociation enthalpy (eV)
tert-butyl,CC(C)(C)c1cccc(Cc2ccccc2)c1,CC(C)(C)c1c[c]cc(Cc2ccccc2)c1 + [H],4.858
aminomethyl,NCc1cccc(Cc2ccccc2)c1,NCc1c[c]cc(Cc2ccccc2)c1 + [H],4.870
methyl,Cc1cccc(Cc2ccccc2)c1,Cc1c[c]cc(Cc2ccccc2)c1 + [H],4.871
isopropenyl,C=C(C)c1cccc(Cc2ccccc2)c1,C=C(C)c1c[c]cc(Cc2ccccc2)c1 + [H],4.873
acetamido,CC(=O)Nc1cccc(Cc2ccccc2)c1,CC(=O)Nc1c[c]cc(Cc2ccccc2)c1 + [H],4.873
methylthio,CSc1cccc(Cc2ccccc2)c1,CSc1c[c]cc(Cc2ccccc2)c1 + [H],4.874
ethynyl,C#Cc1cccc(Cc2ccccc2)c1,C#Cc1c[c]cc(Cc2ccccc2)c1 + [H],4.887
fluoro,Fc1cccc(Cc2ccccc2)c1,Fc1c[c]cc(Cc2ccccc2)c1 + [H],4.895
cyanomethyl,N#CCc1cccc(Cc2ccccc2)c1,N#CCc1c[c]cc(Cc2ccccc2)c1 + [H],4.895
methylsulfonyloxy,CS(=O)(=O)Oc1cccc(Cc2ccccc2)c1,CS(=O)(=O)Oc1c[c]cc(Cc2ccccc2)c1 + [H],4.901

substituent,molecule,product,bond dissociation enthalpy (eV)
ethyl,CCCNC(=O)NCCN,CCCNC(=O)[N]CCN + [H],4.411
benzyl,NCCNC(=O)NCCc1ccccc1,NCC[N]C(=O)NCCc1ccccc1 + [H],4.419
tert-butyl,CC(C)(C)CNC(=O)NCCN,CC(C)(C)CNC(=O)[N]CCN + [H],4.420
H,CNC(=O)NCCN,CNC(=O)[N]CCN + [H],4.439
aminomethyl,NCCNC(=O)NCCN,NCC[N]C(=O)NCCN + [H],4.444
phenyl,NCCNC(=O)NCc1ccccc1,NCC[N]C(=O)NCc1ccccc1 + [H],4.469
methoxycarbonyl,COC(=O)CNC(=O)NCCN,COC(=O)CNC(=O)[N]CCN + [H],4.493
bromo,NCCNC(=O)NCBr,NCC[N]C(=O)NCBr + [H],4.499
ethynyl,C#CCNC(=O)NCCN,C#CCNC(=O)[N]CCN + [H],4.505
acetoxy,CC(=O)OCNC(=O)NCCN,CC(=O)OCNC(=O)[N]CCN + [H],4.515
chloro,NCCNC(=O)NCCl,NCC[N]C(=O)NCCl + [H],4.519
dimethylamino,CN(C)CNC(=O)NCCN,CN(C)CNC(=O)[N]CCN + [H],4.529
trifluoromethyl,NCCNC(=O)NCC(F)(F)F,NCC[N]C(=O)NCC(F)(F)F + [H],4.529
fluoro,NCCNC(=O)NCF,NCC[N]C(=O)NCF + [H],4.543
hydroxy,NCCNC(=O)NCO,NCC[N]C(=O)NCO + [H],4.549
carboxy,NCCNC(=O)NCC(=O)O,NCC[N]C(=O)NCC(=O)O + [H],4.550
methylsulfonyl,CS(=O)(=O)CNC(=O)NCCN,CS(=O)(=O)CNC(=O)[N]CCN + [H],4.563
cyano,N#CCNC(=O)NCCN,N#CCNC(=O)[N]CCN + [H],4.566
methoxy,COCNC(=O)NCCN,COCNC(=O)[N]CCN + [H],4.569
formyl,NCCNC(=O)NCC=O,NCC[N]C(=O)NCC=O + [H],4.586

substituent,molecule,product,bond dissociation enthalpy (eV)
dimethylamino,CN(C)c1ccc([N+](=O)[O-])s1,CN(C)c1c[c]c([N+](=O)[O-])s1 + [H],5.107
tert-butyl,CC(C)(C)c1ccc([N+](=O)[O-])s1,CC(C)(C)c1c[c]c([N+](=O)[O-])s1 + [H],5.119
cyclopropyl,O=[N+]([O-])c1ccc(C2CC2)s1,O=[N+]([O-])c1[c]cc(C2CC2)s1 + [H],5.120
methylthio,CSc1ccc([N+](=O)[O-])s1,CSc1c[c]c([N+](=O)[O-])s1 + [H],5.122
isopropyl,CC(C)c1ccc([N+](=O)[O-])s1,CC(C)c1c[c]c([N+](=O)[O-])s1 + [H],5.123
ethyl,CCc1ccc([N+](=O)[O-])s1,CCc1c[c]c([N+](=O)[O-])s1 + [H],5.124
acetoxy,CC(=O)Oc1ccc([N+](=O)[O-])s1,CC(=O)Oc1c[c]c([N+](=O)[O-])s1 + [H],5.125
methyl,Cc1ccc([N+](=O)[O-])s1,Cc1c[c]c([N+](=O)[O-])s1 + [H],5.126
phenyl,O=[N+]([O-])c1ccc(-c2ccccc2)s1,O=[N+]([O-])c1[c]cc(-c2ccccc2)s1 + [H],5.130
mercapto,O=[N+]([O-])c1ccc(S)s1,O=[N+]([O-])c1[c]cc(S)s1 + [H],5.130
carbamoyl,NC(=O)c1ccc([N+](=O)[O-])s1,NC(=O)c1c[c]c([N+](=O)[O-])s1 + [H],5.131
bromo,O=[N+]([O-])c1ccc(Br)s1,O=[N+]([O-])c1[c]cc(Br)s1 + [H],5.132
H,O=[N+]([O-])c1cccs1,O=[N+]([O-])c1[c]ccs1 + [H],5.135
vinyl,C=Cc1ccc([N+](=O)[O-])s1,C=Cc1c[c]c([N+](=O)[O-])s1 + [H],5.137
chloro,O=[N+]([O-])c1ccc(Cl)s1,O=[N+]([O-])c1[c]cc(Cl)s1 + [H],5.138
fluoro,O=[N+]([O-])c1ccc(F)s1,O=[N+]([O-])c1[c]cc(F)s1 + [H],5.142
methylsulfonyl,CS(=O)(=O)c1ccc([N+](=O)[O-])s1,CS(=O)(=O)c1c[c]c([N+](=O)[O-])s1 + [H],5.147
ethynyl,C#Cc1ccc([N+](=O)[O-])s1,C#Cc1c[c]c([N+](=O)[O-])s1 + [H],5.147
methoxycarbonyl,COC(=O)c1ccc([N+](=O)[O-])s1,COC(=O)c1c[c]c([N+](=O)[O-])s1 + [H],5.147
trifluoromethyl,O=[N+]([O-])c1ccc(C(F)(F)F)s1,O=[N+]([O-])c1[c]cc(C(F)(F)F)s1 + [H],5.166